Bond dissociation enthalpy by substituent (calculated, isolated molecules, 298.15 K, machine-learned potential, ±0.5 kcal/mol)

| substituent | molecule | product | bond dissociation enthalpy (kcal/mol) |
| --- | --- | --- | --- |
| chloro | O=C(OCCl)C(O)O | O=C([CH]O)OCCl + [OH] | 83.1 |
| acetamido | CC(=O)NCOC(=O)C(O)O | CC(=O)NCOC(=O)[CH]O + [OH] | 84.4 |
| ethyl | CCCOC(=O)C(O)O | CCCOC(=O)[CH]O + [OH] | 84.4 |
| benzyl | O=C(OCCc1ccccc1)C(O)O | O=C([CH]O)OCCc1ccccc1 + [OH] | 85.0 |
| tert-butyl | CC(C)(C)COC(=O)C(O)O | CC(C)(C)COC(=O)[CH]O + [OH] | 85.1 |